Conformers, calculated (gas phase, atoms numbered as in the SMILES, hydrogens last, from a machine-learned potential, ±0.4 kJ/mol)

C#CC[C@](C)(F)[C@@](C)(c1conn1)[C@H](C)C(=O)O:

conformer,shape,energy above the lowest (kJ/mol)
1,C2-C3-C4-C5 50°; C3-C4-C7-C8 171°; C4-C7-C9-C10 -110°; C4-C7-C14-C15 -180°; C7-C14-C16-O17 73°,0.0
2,C2-C3-C4-C5 -55°; C3-C4-C7-C8 173°; C4-C7-C9-C10 98°; C4-C7-C14-C15 172°; C7-C14-C16-O17 -111°,6.1
3,C2-C3-C4-C5 56°; C3-C4-C7-C8 48°; C4-C7-C9-C10 -90°; C4-C7-C14-C15 178°; C7-C14-C16-O17 -109°,7.1
4,C2-C3-C4-C5 53°; C3-C4-C7-C8 165°; C4-C7-C9-C10 -145°; C4-C7-C14-C15 -90°; C7-C14-C16-O17 70°,10.9
5,C2-C3-C4-C5 156°; C3-C4-C7-C8 48°; C4-C7-C9-C10 -96°; C4-C7-C14-C15 -179°; C7-C14-C16-O17 68°,12.0

C=C[C@H]1[C@H](F)c2cocc2C[C@H]1[C@](C)(NO)c1nnc(Cl)s1:

conformer,shape,energy above the lowest (kJ/mol)
1,C1-C2-C3-C4 101°; C11-C12-C13-C14 -46°; C12-C13-N15-O16 64°; C13-N15-O16-H37 -114°; C12-C13-C17-N18 -72°,0.0
2,C1-C2-C3-C4 116°; C11-C12-C13-C14 55°; C12-C13-N15-O16 -67°; C13-N15-O16-H37 120°; C12-C13-C17-N18 -112°,1.4
3,C1-C2-C3-C4 109°; C11-C12-C13-C14 -41°; C12-C13-N15-O16 -175°; C13-N15-O16-H37 69°; C12-C13-C17-N18 102°; hydrogen bond O16-H···N18 2.07 Å,5.7
4,C1-C2-C3-C4 106°; C11-C12-C13-C14 52°; C12-C13-N15-O16 -175°; C13-N15-O16-H37 -124°; C12-C13-C17-N18 68°,5.7
5,C1-C2-C3-C4 115°; C11-C12-C13-C14 52°; C12-C13-N15-O16 -168°; C13-N15-O16-H37 -120°; C12-C13-C17-N18 -105°,7.9